Enthalpies of homolysis, calculated (gas phase, 298.15 K, some bonds left out, machine-learned potential, ±0.5 kcal/mol):

COC(C)(OC)C(=O)O

bond	radicals formed	enthalpy of homolysis (kcal/mol)
C-O	methyl radical ([CH3]) + COC(C)([O])C(=O)O	84.3
C-O	methoxy radical (C[O]) + CO[C](C)C(=O)O	78.5
C-C	CO[C](OC)C(=O)O + methyl radical ([CH3])	80.9
C-C	CO[C](C)OC + O=[C]O	86.0
C-O	COC(C)([C]=O)OC + hydroxyl radical ([OH])	109.0
C-H	[CH2]OC(C)(OC)C(=O)O + hydrogen atom ([H])	97.6
C-H	[CH2]C(OC)(OC)C(=O)O + hydrogen atom ([H])	103.6
O-H	COC(C)(OC)C([O])=O + hydrogen atom ([H])	110.7

COC(C)(OC)C(C)=O

bond	radicals formed	enthalpy of homolysis (kcal/mol)
C-O	methoxy radical (C[O]) + CO[C](C)C(C)=O	75.1
C-C	CO[C](OC)C(C)=O + methyl radical ([CH3])	75.2
C-C	CO[C](C)OC + acetyl radical (C[C]=O)	77.6
C-C	COC(C)([C]=O)OC + methyl radical ([CH3])	85.0
C-H	[CH2]OC(C)(OC)C(C)=O + hydrogen atom ([H])	96.6
C-H	[CH2]C(OC)(OC)C(C)=O + hydrogen atom ([H])	102.3
C-H	[CH2]C(=O)C(C)(OC)OC + hydrogen atom ([H])	95.5

COC(C)(OC)C(C)C

bond	radicals formed	enthalpy of homolysis (kcal/mol)
C-O	methyl radical ([CH3]) + COC(C)([O])C(C)C	82.8
C-O	methoxy radical (C[O]) + CO[C](C)C(C)C	89.8
C-C	CO[C](OC)C(C)C + methyl radical ([CH3])	87.5
C-C	CO[C](C)OC + isopropyl radical (C[CH]C)	84.9
C-C	C[CH]C(C)(OC)OC + methyl radical ([CH3])	87.9
C-H	[CH2]OC(C)(OC)C(C)C + hydrogen atom ([H])	95.9
C-H	[CH2]C(OC)(OC)C(C)C + hydrogen atom ([H])	102.6
C-H	COC(C)(OC)[C](C)C + hydrogen atom ([H])	96.6
C-H	[CH2]C(C)C(C)(OC)OC + hydrogen atom ([H])	100.9

COC(C)(OC)C1CC1

bond	radicals formed	enthalpy of homolysis (kcal/mol)
C-O	methyl radical ([CH3]) + COC(C)([O])C1CC1	84.1
C-O	methoxy radical (C[O]) + CO[C](C)C1CC1	89.1
C-C	CO[C](OC)C1CC1 + methyl radical ([CH3])	88.3
C-C	CO[C](C)OC + [CH]1CC1	96.9
C-H	[CH2]OC(C)(OC)C1CC1 + hydrogen atom ([H])	96.2
C-H	[CH2]C(OC)(OC)C1CC1 + hydrogen atom ([H])	103.1
C-H	COC(C)(OC)[C]1CC1 + hydrogen atom ([H])	108.5
C-H	COC(C)(OC)C1[CH]C1 + hydrogen atom ([H])	108.9

COC(C)(OC)C1CCC1

bond	radicals formed	enthalpy of homolysis (kcal/mol)
C-O	methyl radical ([CH3]) + COC(C)([O])C1CCC1	82.4
C-O	methoxy radical (C[O]) + CO[C](C)C1CCC1	89.0
C-C	CO[C](OC)C1CCC1 + methyl radical ([CH3])	87.7
C-C	CO[C](C)OC + [CH]1CCC1	88.2
C-H	[CH2]OC(C)(OC)C1CCC1 + hydrogen atom ([H])	96.1
C-H	[CH2]C(OC)(OC)C1CCC1 + hydrogen atom ([H])	103.0
C-H	COC(C)(OC)[C]1CCC1 + hydrogen atom ([H])	98.9
C-H	COC(C)(OC)C1[CH]CC1 + hydrogen atom ([H])	101.0
C-H	COC(C)(OC)C1C[CH]C1 + hydrogen atom ([H])	100.2

COC(C)(OC)N(C)C

bond	radicals formed	enthalpy of homolysis (kcal/mol)
C-O	methyl radical ([CH3]) + COC(C)([O])N(C)C	81.1
C-O	methoxy radical (C[O]) + CO[C](C)N(C)C	88.6
C-C	CO[C](OC)N(C)C + methyl radical ([CH3])	85.7
C-N	CO[C](C)OC + C[N]C	80.8
C-N	C[N]C(C)(OC)OC + methyl radical ([CH3])	79.5
C-H	[CH2]OC(C)(OC)N(C)C + hydrogen atom ([H])	97.1
C-H	[CH2]C(OC)(OC)N(C)C + hydrogen atom ([H])	102.4
C-H	[CH2]N(C)C(C)(OC)OC + hydrogen atom ([H])	92.0

COC(C)(OC)OC(F)(F)F

bond	radicals formed	enthalpy of homolysis (kcal/mol)
C-O	methyl radical ([CH3]) + COC(C)([O])OC(F)(F)F	87.7
C-O	methoxy radical (C[O]) + CO[C](C)OC(F)(F)F	90.8
C-C	CO[C](OC)OC(F)(F)F + methyl radical ([CH3])	90.2
C-O	CO[C](C)OC + [O]C(F)(F)F	101.8
C-O	COC(C)([O])OC + F[C](F)F	105.3
C-F	COC(C)(OC)O[C](F)F + fluorine atom ([F])	127.4
C-H	[CH2]OC(C)(OC)OC(F)(F)F + hydrogen atom ([H])	98.0
C-H	[CH2]C(OC)(OC)OC(F)(F)F + hydrogen atom ([H])	104.3

COC(C)(OC)P(C)C

bond	radicals formed	enthalpy of homolysis (kcal/mol)
C-O	methoxy radical (C[O]) + CO[C](C)P(C)C	83.3
C-C	CO[C](OC)P(C)C + methyl radical ([CH3])	82.6
C-P	CO[C](C)OC + C[P]C	64.8
C-P	COC(C)(OC)[P]C + methyl radical ([CH3])	73.8
C-H	[CH2]OC(C)(OC)P(C)C + hydrogen atom ([H])	96.0
C-H	[CH2]C(OC)(OC)P(C)C + hydrogen atom ([H])	100.3
C-H	[CH2]P(C)C(C)(OC)OC + hydrogen atom ([H])	96.6